Bond lengths and angles of CS(=O)(=O)Cc1cnccn1 (computed, gas phase, atoms numbered as in the SMILES, hydrogens last)

bond,length (Å)
C1-S2,1.764
S2=O3,1.434
S2=O4,1.432
S2-C5,1.789
C5-C6,1.495
C6:C7,1.396
C7:N8,1.330
N8:C9,1.334
C9:C10,1.389
C10:N11,1.334
N11:C6,1.335
C1-H12,1.086
C1-H13,1.086
C1-H14,1.088
C5-H15,1.087
C5-H16,1.090
C7-H17,1.082
C9-H18,1.081
C10-H19,1.081

angle,value (degrees)
C1-S2-O3,108.3
C1-S2-O4,108.5
C1-S2-C5,104.1
O3-S2-O4,120.3
O3-S2-C5,107.5
O4-S2-C5,107.0
S2-C5-C6,112.9
C5-C6-C7,121.4
C5-C6-N11,117.1
C7-C6-N11,121.5
C6-C7-N8,122.2
C7-N8-C9,116.0
N8-C9-C10,122.0
C9-C10-N11,122.0